**Conformers (calculated, isolated molecules, atoms numbered as in the SMILES, hydrogens last, ±0.004 eV)**

COOC(=O)CC#N

conformer	shape	energy above the lowest (eV)
1	C1-O2-O3-C4 127°; O2-O3-C4-O5 175°; O3-C4-C6-C7 -63°	0.000
2	C1-O2-O3-C4 -91°; O2-O3-C4-O5 2°; O3-C4-C6-C7 -72°	0.001
3	C1-O2-O3-C4 -92°; O2-O3-C4-O5 8°; O3-C4-C6-C7 -154°	0.005
4	C1-O2-O3-C4 180°; O2-O3-C4-O5 180°; O3-C4-C6-C7 -179°	0.066

COOC(=O)CC(=O)OC

conformer	shape	energy above the lowest (eV)
1	C1-O2-O3-C4 -87°; O2-O3-C4-O5 0°; O3-C4-C6-C7 -84°; C4-C6-C7-O8 0°; C6-C7-O9-C10 180°	0.000
2	C1-O2-O3-C4 -93°; O2-O3-C4-O5 7°; O3-C4-C6-C7 -164°; C4-C6-C7-O8 -107°; C6-C7-O9-C10 -177°	0.031